## Reaction energies (computed, gas phase, 298.15 K, ±0.03 eV)

reaction	type	ΔH (eV)	Gibbs energy of reaction (eV)	log10 K
COC(=O)C1CCCC(C)O1 + ClCl = COC(=O)C1CCC(Cl)C(C)O1 + Cl	chlorination of a saturated carbon	-1.357	-1.320	22.3
COC(=O)C1CCCC(C2CC2)O1 + ClCl = COC(=O)C1(Cl)CCCC(C2CC2)O1 + Cl	chlorination of a saturated carbon	-1.363	-1.336	22.6
COC(=O)C1CCCC(C=O)O1 + O = CO + O=CC1CCCC(C(=O)O)O1	hydrolysis of the C(=O)-O bond	0.205	0.144	-2.4
COC(=O)C1CCCC(N)O1 + ClCl = COC(=O)C1CCCC(N)(Cl)O1 + Cl	chlorination of a saturated carbon	-1.515	-1.476	24.9